Deprotonation enthalpies of CSCOC(=O)CCN (computed, gas phase, 298.15 K, from a machine-learned potential, ±2 kJ/mol):

| ion formed | atom | deprotonation enthalpy (kJ/mol) |
| --- | --- | --- |
| CSCOC(=O)[CH-]CN | C | 1506.6 |
| CSCOC(=O)CC[NH-] | N | 1603.9 |